# Bonds broken and formed (computed, isolated molecules, 298.15 K, bond dissociation enthalpies in kcal/mol, machine-learned potential, ±0.5 kcal/mol)

CCC(C)CSC + Br → CCC(C)CBr + CS: ΔH 2.0 kcal/mol
  broken: C-S in CCC(C)CSC 73.0, Br-H in Br 87.2
  formed: C-Br in CCC(C)CBr 72.1, S-H in CS 86.1